Calculated electron affinities of radicals (gas phase, 298.15 K, ±2 kJ/mol)

radical: anion, electron affinity (kJ/mol)
COC(=O)C#CC12[N]CNC1CC2Cl: COC(=O)C#CC12[N-]CNC1CC2Cl, 188.1
Cc1oc(C([O])=O)cc1S(C)(=O)=O: Cc1oc(C(=O)[O-])cc1S(C)(=O)=O, 394.5
[CH2]S(=O)(=O)c1cc(C(=O)O)oc1C: [CH2-]S(=O)(=O)c1cc(C(=O)O)oc1C, 254.8